Conformers (calculated, gas phase, atoms numbered as in the SMILES, hydrogens last, machine-learned potential, ±0.1 kcal/mol):

C=CS[C@@H](C=C)c1ccc([N+](=O)[O-])cc1:

conformer: shape | ΔE (kcal/mol)
1: C1-C2-S3-C4 148°; C2-S3-C4-C5 61°; S3-C4-C5-C6 -114°; S3-C4-C7-C8 124°; C9-C10-N11-O12 1° | 0.00
2: C1-C2-S3-C4 142°; C2-S3-C4-C5 171°; S3-C4-C5-C6 127°; S3-C4-C7-C8 -50°; C9-C10-N11-O12 179° | 0.29
3: C1-C2-S3-C4 144°; C2-S3-C4-C5 -174°; S3-C4-C5-C6 -111°; S3-C4-C7-C8 123°; C9-C10-N11-O12 -1° | 0.61
4: C1-C2-S3-C4 -180°; C2-S3-C4-C5 170°; S3-C4-C5-C6 125°; S3-C4-C7-C8 133°; C9-C10-N11-O12 179° | 0.64
5: C1-C2-S3-C4 -144°; C2-S3-C4-C5 179°; S3-C4-C5-C6 3°; S3-C4-C7-C8 117°; C9-C10-N11-O12 -178° | 0.92

CO[C@@]1(C(=O)O)NCCC[C@@H]1O:

1: C1-O2-C3-C4 -62°; O2-C3-C4-O5 -54°; C3-C4-O6-H16 -180°; C10-C11-O12-H25 -76°; O2 on C3 axial; C4 on C3 equatorial; O12 on C11 axial; hydrogen bond O12-H···N7 2.29 Å | 0.00
2: C1-O2-C3-C4 64°; O2-C3-C4-O5 -106°; C3-C4-O6-H16 8°; C10-C11-O12-H25 167°; O2 on C3 axial; C4 on C3 equatorial; O12 on C11 axial; hydrogen bond O6-H···N7 2.07 Å; hydrogen bond O12-H···O5 2.26 Å | 0.04
3: C1-O2-C3-C4 60°; O2-C3-C4-O5 40°; C3-C4-O6-H16 -9°; C10-C11-O12-H25 -72°; O2 on C3 axial; C4 on C3 equatorial; O12 on C11 axial; hydrogen bond O6-H···O12 1.75 Å | 0.22
4: C1-O2-C3-C4 60°; O2-C3-C4-O5 -103°; C3-C4-O6-H16 7°; C10-C11-O12-H25 -72°; O2 on C3 equatorial; C4 on C3 axial; O12 on C11 equatorial; hydrogen bond O6-H···N7 1.97 Å; hydrogen bond O12-H···O5 1.97 Å | 0.50
5: C1-O2-C3-C4 175°; O2-C3-C4-O5 101°; C3-C4-O6-H16 -4°; C10-C11-O12-H25 41°; O2 on C3 equatorial; C4 on C3 axial; O12 on C11 equatorial; hydrogen bond O6-H···O12 1.78 Å | 2.13

O[C@@H](c1ccoc1)n1nnc(C(F)F)n1:

1: H16-O1-C2-C3 -45°; O1-C2-C3-C4 66°; O1-C2-N8-N9 120°; N10-C11-C12-F13 -115° | 0.00
2: H16-O1-C2-C3 -45°; O1-C2-C3-C4 65°; O1-C2-N8-N9 118°; N10-C11-C12-F13 119° | 0.00
3: H16-O1-C2-C3 -49°; O1-C2-C3-C4 -60°; O1-C2-N8-N9 -57°; N10-C11-C12-F13 130° | 0.34
4: H16-O1-C2-C3 -57°; O1-C2-C3-C4 161°; O1-C2-N8-N9 -50°; N10-C11-C12-F13 -65° | 1.02

Cc1ccc(C2=CCC[C@@H]2[S@](C)=O)cc1:

1: C4-C5-C6-C7 35°; C9-C10-S11-C12 175° | 0.00
2: C4-C5-C6-C7 34°; C9-C10-S11-C12 176° | 0.01
3: C4-C5-C6-C7 27°; C9-C10-S11-C12 76° | 0.47
4: C4-C5-C6-C7 -174°; C9-C10-S11-C12 -80° | 1.14

CS(=O)(=O)[C@@H]1C[C@H](Cl)Cc2c1ncnc2C(F)(F)F:

1: C1-S2-C5-C6 -161°; N14-C15-C16-F17 131° | 0.00
2: C1-S2-C5-C6 -143°; N14-C15-C16-F17 -6° | 2.68
3: C1-S2-C5-C6 -67°; N14-C15-C16-F17 131° | 3.35
4: C1-S2-C5-C6 87°; N14-C15-C16-F17 131° | 3.82
5: C1-S2-C5-C6 109°; N14-C15-C16-F17 -127° | 4.15

O/C(=C\c1ccco1)CC1CC1:

1: H13-O1-C2-C3 0°; C2-C3-C4-C5 180°; O1-C2-C9-C10 173°; C2-C9-C10-C11 155° | 0.00
2: H13-O1-C2-C3 1°; C2-C3-C4-C5 -180°; O1-C2-C9-C10 65°; C2-C9-C10-C11 152° | 0.16
3: H13-O1-C2-C3 0°; C2-C3-C4-C5 -179°; O1-C2-C9-C10 69°; C2-C9-C10-C11 -85° | 0.52
4: H13-O1-C2-C3 0°; C2-C3-C4-C5 -180°; O1-C2-C9-C10 -80°; C2-C9-C10-C11 34° | 1.25